Bond dissociation enthalpies, computed (isolated molecules, 298.15 K, ±0.5 kcal/mol)

NCC1CN1C(F)(F)F:

| bond | radicals formed | bond dissociation enthalpy (kcal/mol) |
| --- | --- | --- |
| C-F | NCC1CN1[C](F)F + fluorine atom, [F] | 126.0 |
| C-H | NC[C]1CN1C(F)(F)F + hydrogen atom, [H] | 107.1 |
| C-H | NCC1[CH]N1C(F)(F)F + hydrogen atom, [H] | 107.1 |
| N-H | [NH]CC1CN1C(F)(F)F + hydrogen atom, [H] | 101.5 |
| C-N | NCC1C[N]1 + F[C](F)F | 95.6 |
| C-C | [CH2]N + FC(F)(F)N1[CH]C1 | 92.5 |
| C-H | N[CH]C1CN1C(F)(F)F + hydrogen atom, [H] | 89.7 |
| C-N | amino radical, [NH2] + [CH2]C1CN1C(F)(F)F | 85.4 |

NCC1CNC(C(=O)Nc2cnnc(CSc3ccncc3)c2)C1:

| bond | radicals formed | bond dissociation enthalpy (kcal/mol) |
| --- | --- | --- |
| C-N | [NH]C(=O)C1CC(CN)CN1 + [c]1cnnc(CSc2ccncc2)c1 | 116.8 |
| C-H | NCC1CNC(C(=O)Nc2cnnc(CSc3[c]cncc3)c2)C1 + hydrogen atom, [H] | 113.9 |
| C-H | NCC1CNC(C(=O)Nc2[c]c(CSc3ccncc3)nnc2)C1 + hydrogen atom, [H] | 111.9 |
| C-H | NCC1CNC(C(=O)Nc2[c]nnc(CSc3ccncc3)c2)C1 + hydrogen atom, [H] | 108.9 |
| C-H | NCC1CNC(C(=O)Nc2cnnc(CSc3c[c]ncc3)c2)C1 + hydrogen atom, [H] | 107.6 |
| N-H | NCC1CNC(C(=O)[N]c2cnnc(CSc3ccncc3)c2)C1 + hydrogen atom, [H] | 102.8 |
| N-H | [NH]CC1CNC(C(=O)Nc2cnnc(CSc3ccncc3)c2)C1 + hydrogen atom, [H] | 101.3 |
| C-H | NC[C]1CNC(C(=O)Nc2cnnc(CSc3ccncc3)c2)C1 + hydrogen atom, [H] | 98.1 |
| C-H | NCC1[CH]C(C(=O)Nc2cnnc(CSc3ccncc3)c2)NC1 + hydrogen atom, [H] | 97.5 |
| C-C | NCC1CNC(C(=O)Nc2c[c]nnc2)C1 + [CH2]Sc1ccncc1 | 96.0 |
| N-H | NCC1C[N]C(C(=O)Nc2cnnc(CSc3ccncc3)c2)C1 + hydrogen atom, [H] | 94.7 |
| C-H | NCC1[CH]NC(C(=O)Nc2cnnc(CSc3ccncc3)c2)C1 + hydrogen atom, [H] | 92.9 |
| C-N | NCC1CNC([C]=O)C1 + [NH]c1cnnc(CSc2ccncc2)c1 | 92.9 |
| C-H | N[CH]C1CNC(C(=O)Nc2cnnc(CSc3ccncc3)c2)C1 + hydrogen atom, [H] | 90.2 |
| C-S | NCC1CNC(C(=O)Nc2cnnc(C[S])c2)C1 + [c]1ccncc1 | 89.7 |
| C-N | amino radical, [NH2] + [CH2]C1CNC(C(=O)Nc2cnnc(CSc3ccncc3)c2)C1 | 86.9 |
| C-H | NCC1CNC(C(=O)Nc2cnnc([CH]Sc3ccncc3)c2)C1 + hydrogen atom, [H] | 86.8 |
| C-C | NCC1C[CH]NC1 + O=[C]Nc1cnnc(CSc2ccncc2)c1 | 86.7 |
| C-H | NCC1CN[C](C(=O)Nc2cnnc(CSc3ccncc3)c2)C1 + hydrogen atom, [H] | 83.2 |
| C-C | [CH2]N + O=C(Nc1cnnc(CSc2ccncc2)c1)C1C[CH]CN1 | 81.4 |
| C-S | [CH2]c1cc(NC(=O)C2CC(CN)CN2)cnn1 + [S]c1ccncc1 | 63.5 |

NCC1CNCNC1:

| bond | radicals formed | bond dissociation enthalpy (kcal/mol) |
| --- | --- | --- |
| N-H | [NH]CC1CNCNC1 + hydrogen atom, [H] | 99.3 |
| C-H | NC[C]1CNCNC1 + hydrogen atom, [H] | 98.6 |
| N-H | NCC1C[N]CNC1 + hydrogen atom, [H] | 95.4 |
| C-H | NCC1CN[CH]NC1 + hydrogen atom, [H] | 92.3 |
| C-H | NCC1[CH]NCNC1 + hydrogen atom, [H] | 91.7 |
| C-H | N[CH]C1CNCNC1 + hydrogen atom, [H] | 90.2 |
| C-N | amino radical, [NH2] + [CH2]C1CNCNC1 | 84.6 |
| C-C | [CH2]N + [CH]1CNCNC1 | 82.4 |